## Calculated reaction enthalpies from bond strengths (isolated molecules, 298.15 K, bond dissociation enthalpies in kJ/mol, ±2 kJ/mol)

CCc1cccc(OCN(C)C)c1 + Br -> CN(C)COc1cccc(CCBr)c1 + [H][H]
Broken: C-H in CCc1cccc(OCN(C)C)c1 425.7, Br-H in Br 364.7
Formed: C-Br in CN(C)COc1cccc(CCBr)c1 301.0, H-H in [H][H] 435.4
ΔH = 790.4 - 736.4 = 54.0 kJ/mol